Geometry, calculated (isolated molecules, Å, at the energy minimum):

COc1ccc([C@H]2NC(=O)[C@@H]2C(N)=O)cc1, C11H12N2O3

Rotational constants (GHz): 1.268, 0.250, 0.221

28
C11H12N2O3
H 0.838 1.125 -1.575
N -1.070 -2.397 -0.796
C 1.046 0.712 -0.596
C 1.572 -0.328 1.917
H 4.578 2.693 2.727
H 4.498 2.231 1.014
H -0.564 -3.247 -0.987
C -2.209 -0.665 -0.690
C -0.728 -0.984 -1.035
H -0.523 -0.771 -2.084
H -2.329 -0.164 0.270
C -3.022 0.048 -1.748
C 2.012 1.316 0.207
H 3.237 3.275 1.717
C 0.338 -0.400 -0.160
C 0.612 -0.913 1.110
H 2.542 2.179 -0.163
H 0.074 -1.782 1.465
O -3.353 -2.914 -0.473
N -4.309 -0.365 -1.809
C 2.276 0.792 1.469
C -2.400 -2.185 -0.602
H 1.795 -0.720 2.898
H -4.578 -1.224 -1.355
O 3.198 1.293 2.332
H -4.895 0.025 -2.524
O -2.549 0.929 -2.441
C 3.912 2.439 1.910

COc1cc(CCCc2cccnc2)ccn1, C14H16N2O

Rotational constants (GHz): 0.793, 0.285, 0.224

33
C14H16N2O
N 2.239 -2.125 -1.531
H 1.091 2.523 -1.365
H 2.110 -1.716 -3.544
H -1.238 -0.922 1.167
C -2.063 0.991 0.652
C 1.345 -0.072 -2.405
C 2.010 -1.660 -0.320
H -2.947 2.950 0.546
C 1.449 -0.402 -0.049
C 1.104 0.411 -1.108
H -0.920 1.698 -2.534
C 0.474 1.759 -0.889
C 2.892 -3.690 0.476
C 1.906 -1.321 -2.558
C -2.604 2.156 1.201
C -1.795 0.218 2.907
H -1.578 -0.174 -1.061
H -1.320 2.862 -1.288
H -1.489 -0.530 3.624
H 1.104 0.524 -3.275
N -2.745 2.383 2.507
H 0.459 1.978 0.180
O 2.318 -2.415 0.752
C -1.917 0.839 -0.838
H -2.892 0.958 -1.315
C -2.337 1.420 3.340
H 1.299 -0.096 0.977
H -2.457 1.623 4.396
H 3.823 -3.583 -0.076
H 2.208 -4.304 -0.105
C -0.945 1.850 -1.453
C -1.658 0.003 1.541
H 3.074 -4.137 1.448

C=C(C)[C@H]1C(=O)N[C@H]1c1ccc(C)cc1, C13H15NO

Rotational constants (GHz): 1.159, 0.379, 0.353

30
C13H15NO
H 3.444 3.059 -0.164
H -0.337 -2.629 0.696
H 1.091 -1.392 2.065
H 0.299 0.019 -1.893
C -2.724 0.720 -1.171
N -0.655 -2.427 -1.405
C -2.332 0.033 -0.096
C -0.484 -1.863 -0.068
C 1.286 -0.695 1.258
H 1.992 1.781 -1.598
O -2.768 -2.296 -2.430
H -2.831 0.248 -2.137
H 2.782 0.372 2.359
H -1.191 0.594 1.632
H -0.035 -2.962 -1.990
H -2.512 1.701 1.241
H -2.852 0.129 1.979
C 0.571 -0.808 0.067
C -2.002 -1.424 -0.167
H -2.613 -1.988 0.540
C 3.564 2.265 0.571
C 2.511 1.208 0.401
C 1.798 1.087 -0.791
H -2.968 1.770 -1.091
C -2.216 0.655 1.263
C 0.841 0.093 -0.960
C -1.973 -2.101 -1.548
H 4.561 1.843 0.446
H 3.517 2.709 1.564
C 2.239 0.300 1.425

C=C(C)[C@H]1C(=O)N[C@@H]1c1ccc(C)cc1, C13H15NO

Rotational constants (GHz): 1.250, 0.325, 0.285

30
C13H15NO
H 1.226 2.096 2.545
H -3.580 0.893 -0.767
H -2.063 -0.273 0.782
C 1.575 -0.090 1.029
C 2.598 -1.064 0.404
H -0.079 -1.574 1.120
H 0.978 -0.311 -2.224
H -3.809 2.280 -2.821
C -1.727 -0.030 -0.218
H 1.627 -2.648 -0.715
C -2.583 0.629 -1.093
H 1.121 -2.035 2.994
C 1.576 0.016 2.520
O 3.793 -1.183 0.423
C -0.022 -0.051 -1.902
C -3.115 1.626 -3.346
H 1.366 1.275 4.197
H -0.546 0.844 -3.775
H -2.568 2.222 -4.074
C 1.377 1.192 3.119
C -0.436 -0.374 -0.612
C -0.884 0.601 -2.776
H 1.598 0.890 0.556
N 1.601 -1.793 -0.184
H 1.718 -1.085 4.357
C 0.492 -1.021 0.372
H -3.704 0.891 -3.895
C 1.821 -1.250 3.287
H 2.825 -1.624 3.085
C -2.176 0.950 -2.387

NC[C@H]1Cc2ccccc2CN1, C10H14N2

Rotational constants (GHz): 2.566, 0.549, 0.464

26
C10H14N2
N 0.536 1.410 0.596
C 0.193 -0.960 0.806
H 1.559 0.405 2.776
H -0.268 -0.898 1.796
N 3.157 1.223 1.730
C -1.725 -1.897 -0.532
H 3.856 0.942 1.055
H 2.589 -0.829 2.039
H -0.708 2.468 -0.695
H 1.846 -0.047 -0.209
H -3.674 -0.490 -2.916
C -2.052 0.479 -1.902
C -0.877 -0.825 -0.249
C -1.044 0.375 -0.943
H 3.643 1.398 2.598
H -2.178 1.414 -2.435
H -1.593 -2.828 0.006
H 0.667 -1.942 0.726
C 2.157 0.168 1.895
C 1.233 0.140 0.693
C -2.728 -1.787 -1.485
H 1.215 2.151 0.722
C -0.128 1.544 -0.688
H 0.592 1.604 -1.520
H -3.376 -2.628 -1.689
C -2.893 -0.590 -2.175

CC(C)(C)C/C(O)=C/c1cccs1, C11H16OS

Rotational constants (GHz): 1.849, 0.307, 0.292

29
C11H16OS
C -0.092 0.938 -2.151
C -1.820 -0.833 -1.827
H -2.765 -1.100 -1.351
S 2.656 0.500 3.251
H -2.591 1.413 -3.158
C -2.506 1.543 -2.078
C 2.254 -1.482 1.696
H 4.301 -0.957 4.308
O -0.740 -1.216 0.990
H -1.177 1.917 0.178
H 0.993 1.630 1.022
H -3.481 1.334 -1.636
C 3.255 -1.897 2.618
H 3.723 -2.869 2.603
C -1.379 0.857 0.013
C -0.358 0.070 0.766
H -1.934 -0.959 -2.905
H 1.911 -2.089 0.870
H -0.153 0.821 -3.234
C 1.822 -0.193 1.909
C 3.575 -0.920 3.514
H 0.693 0.280 -1.781
C -1.438 0.611 -1.511
H -2.261 2.588 -1.882
C 0.812 0.579 1.193
H -0.082 -1.633 1.560
H 0.204 1.967 -1.938
H -1.064 -1.533 -1.478
H -2.361 0.635 0.440